**Heats of reaction (computed, isolated molecules, 298.15 K, ±0.5 to 1.1 kcal/mol)**

reaction	type	reaction enthalpy (kcal/mol)	ΔG (kcal/mol)
C#CCCC(Br)c1ccco1 + ClCl = C#CCCC(Cl)(Br)c1ccco1 + Cl	chlorination of a saturated carbon	-24.2	-22.7
C#CCCC(Br)c1ccco1 = C#CCC=Cc1ccco1 + Br	loss of hydrogen bromide	13.6	2.8
COCN(C)C(=O)CC(=O)O + C = CCC(=O)N(C)COC + O=CO	exchange of groups with methane	9.1	6.6
COCN(C)C(=O)CC(=O)O + CO = COCN(C)C(=O)CC(=O)OC + O	esterification with methanol	-3.5	-2.1
CN(C)CC(=O)C=CCCc1ccccc1 + C#N = CN(C)CC(O)(C#N)C=CCCc1ccccc1	addition of hydrogen cyanide to the carbonyl group	-9.8	1.4
CN(C)CC(=O)C=CCCc1ccccc1 + Br = CN(C)CC(=O)C(Br)CCCc1ccccc1	addition of hydrogen bromide to the C=C bond	-13.4	-2.6
Cc1[nH]nnc1C#CC(C=O)[Si](C)(CO)c1cnc(NN)o1 + C = C=O + Cc1[nH]nnc1C#CC(C)[Si](C)(CO)c1cnc(NN)o1	exchange of groups with methane	16.0	14.5
Cc1[nH]nnc1C#CC(C=O)[Si](C)(CO)c1cnc(NN)o1 + [H][H] = Cc1[nH]nnc1C=CC(C=O)[Si](C)(CO)c1cnc(NN)o1	hydrogenation of the C#C bond to C=C	-38.3	-27.8
O=[N+]([O-])C[N+](=O)[O-] + 3 [H][H] = NC[N+](=O)[O-] + 2 O	reduction of the nitro group with hydrogen	-120.5	-117.4
O=[N+]([O-])C[N+](=O)[O-] + ClCl = O=[N+]([O-])C(Cl)[N+](=O)[O-] + Cl	chlorination of a saturated carbon	-22.9	-22.5
C=CC=C(C)C(=O)C#N + [H][H] = C=CCC(C)C(=O)C#N	hydrogenation of the C=C bond	-20.0	-11.1
C=CC=C(C)C(=O)C#N + Br = CC(=CCCBr)C(=O)C#N	addition of hydrogen bromide to the C=C bond	-12.2	-1.4
OCC(Cl)c1ccc(C(F)(F)F)cc1 + O[N+](=O)[O-] = O=[N+]([O-])c1cc(C(F)(F)F)ccc1C(Cl)CO + O	nitration of the aromatic ring with nitric acid	-23.0	-21.5
OCC(Cl)c1ccc(C(F)(F)F)cc1 + ClCl = OCC(Cl)c1ccc(C(F)(F)F)c(Cl)c1 + Cl	chlorination of the aromatic ring	-25.8	-24.9
C=CC(OCC=COC)c1ccc(Cl)cc1 + O[N+](=O)[O-] = C=CC(OCC=COC)c1ccc(Cl)cc1[N+](=O)[O-] + O	nitration of the aromatic ring with nitric acid	-26.1	-24.4
C=CC(OCC=COC)c1ccc(Cl)cc1 + BrBr = C=CC(OCC(Br)C(Br)OC)c1ccc(Cl)cc1	addition of bromine to the C=C bond	-28.3	-16.2